Calculated enthalpies of isomers (gas phase, 298.15 K)

C14H26BrN4O2P (±0.014 eV):

| isomer | relative enthalpy (eV) |
| --- | --- |
| CN[C@](C(C)=O)(N(CC#N)[C@H]1CNC[C@@H](Br)C1)[P@](C)COC | 0.232 |
| CN[C@](C(C)=O)(N(CC#N)[C@H]1CNC[C@@H](Br)C1)[P@@](C)COC | 0.083 |
| CN[C@](C(C)=O)(N(CC#N)[C@H]1CNC[C@H](Br)C1)[P@@](C)COC | 0.064 |
| CN[C@](C(C)=O)(N(CC#N)[C@H]1CNC[C@H](Br)C1)[P@](C)COC | 0.000 |

C7H8ClN3O3 (±0.03 eV):

| isomer | relative enthalpy (eV) |
| --- | --- |
| C=C(OC)[C@H](O)c1c(O)nnnc1Cl | 1.303 |
| CCOc1nnc(C(=O)OC)nc1Cl | 0.000 |

C6H7ClO (±0.008 eV):

| isomer | relative enthalpy (eV) |
| --- | --- |
| C#C/C=C/[C@H](O)CCl | 0.015 |
| C#C/C=C\[C@H](O)CCl | 0.000 |

C16H19ClN4O2 (±0.04 eV):

| isomer | relative enthalpy (eV) |
| --- | --- |
| COc1cnc(Cn2ccnc2C(C)(C)[C@H](Cl)C#N)c(CO)c1 | 1.771 |
| CCc1c(N)cc(CCO)c(NC(=O)Nc2cccnc2)c1Cl | 0.000 |

C10H19N (±0.009 eV):

| isomer | relative enthalpy (eV) |
| --- | --- |
| CN(C)[C@H]1CC[C@H](C2CC2)C1 | 0.029 |
| CN(C)[C@H]1CC[C@@H](C2CC2)C1 | 0.000 |

C5H6O2 (±0.007 eV):

| isomer | relative enthalpy (eV) |
| --- | --- |
| C=C/C=C\C(=O)O | 0.067 |
| C=C/C=C/C(=O)O | 0.000 |

C14H11N3O (±0.012 eV):

| isomer | relative enthalpy (eV) |
| --- | --- |
| Nc1ccccc1/C=N\c1ccc2ocnc2c1 | 0.388 |
| Nc1ccccc1/C=N/c1ccc2ocnc2c1 | 0.000 |

C17H31NO4 (±0.04 eV):

| isomer | relative enthalpy (eV) |
| --- | --- |
| CC(=O)[C@H]1C[C@H](/C=N/O)[C@H](O)CC[C@@](CCO)(C(C)(C)C)C1 | 0.481 |
| CO/C=C/[C@H]1CC[C@@](O[C@H]2CCC[C@@H](CCO)C2)(N(C)C)O1 | 0.000 |